Geometry, computed (gas phase, Å, at the energy minimum):

OCCCO/C=C\Cl, C5H9ClO2

17
OCCCO/C=C\Cl C5H9ClO2
C -0.3504 -1.4042 -0.9849
H 1.2647 2.2688 3.0542
H 0.3834 0.0242 2.6332
C 1.1100 1.9063 2.0533
C -0.3334 -0.9649 0.4605
H -1.0143 -2.2686 -1.0564
C 0.6381 0.6850 1.8133
O 0.1428 0.6677 -2.2032
C -0.8346 -0.3168 -1.9361
H -1.7499 0.1375 -1.5374
H 0.0709 -1.7451 1.1102
H 0.6465 -1.7235 -1.2903
Cl 1.5234 2.9875 0.7825
H -1.3434 -0.7156 0.7974
H -1.0817 -0.7585 -2.8995
H 0.4417 1.0164 -1.3580
O 0.4861 0.2039 0.5612

Rotational constants (GHz): 2.775, 0.940, 0.723

CCO[C@@H]1CC[C@@H](C#N)O1, C7H11NO2

21
CCO[C@@H]1CC[C@@H](C#N)O1 C7H11NO2
H -1.7829 -1.2367 0.6451
H -1.7190 -1.8911 -0.9978
H 2.2221 2.1969 0.2870
C -1.1592 -1.7852 -0.0626
O -0.8443 1.0559 0.1409
H 1.8796 0.5649 0.8931
H -0.1277 -3.6619 -0.2172
C -0.1111 3.2563 0.5700
C -0.2084 0.2246 -0.8245
H -0.8916 0.1735 -1.6747
C 1.1247 0.8851 -1.1023
C -0.7655 -3.1326 0.4879
H 1.8403 0.1850 -1.5219
H -1.6529 -3.7352 0.6753
H 0.0384 1.6548 1.9027
N -0.2724 4.3818 0.3602
C 0.1361 1.8251 0.8317
H -0.2228 -3.0161 1.4238
O 0.0334 -1.0496 -0.3167
C 1.5008 1.3852 0.2886
H 0.9825 1.7191 -1.7887

Rotational constants (GHz): 3.466, 0.700, 0.653

CCO[C@@H]1CC[C@H](C#N)O1, C7H11NO2

21
CCO[C@@H]1CC[C@H](C#N)O1 C7H11NO2
H -0.3462 -1.9655 2.1032
C 0.8415 0.7959 -0.4013
H 0.8791 -1.1194 3.0601
H 0.3805 2.7163 -1.2105
C -0.0293 2.0317 -0.4706
C 1.2296 -1.1051 0.9402
O 0.5231 0.1231 0.7740
O 0.4724 0.0532 -1.5529
H 1.9171 0.9607 -0.4899
C -1.3665 1.4445 -0.9359
H -1.1632 0.1978 -2.7460
H -1.9969 1.1971 -0.0870
H 1.2378 -2.7046 2.3620
C -0.9403 0.1572 -1.6817
C 0.7185 -1.7620 2.1968
H 1.0600 -1.7434 0.0721
H -0.0980 2.5336 0.4895
C -1.5941 -1.0449 -1.1307
H 2.3017 -0.8920 1.0069
H -1.9146 2.1124 -1.5939
N -2.1123 -1.9866 -0.7043

Rotational constants (GHz): 1.723, 1.258, 0.885

CC(=O)CC(=O)OC(=O)CCCl, C7H9ClO4

21
CC(=O)CC(=O)OC(=O)CCCl C7H9ClO4
H 1.8572 -2.5840 -1.5571
H -3.3999 -0.0158 0.7367
O 1.2936 3.1029 0.6410
C 0.7630 2.0920 0.3001
C 1.1521 -0.1981 -0.3607
C -2.8659 0.6723 0.0900
H -1.1412 2.9503 0.2190
H 0.4547 -2.8615 -0.5199
Cl 2.3455 -4.0389 0.2177
H -2.8051 0.2575 -0.9174
O 1.5293 0.9398 0.2928
H -0.7915 1.8976 -1.1490
C -1.4691 0.8776 0.6007
C 1.5181 -2.6482 -0.5286
O 0.4042 -0.2178 -1.2987
H -3.3970 1.6208 0.0216
O -0.9886 0.2021 1.4821
C -0.6944 1.9987 -0.0691
H 2.9065 -1.1977 0.2773
H 1.4947 -1.4626 1.2777
C 1.8339 -1.3871 0.2438

Rotational constants (GHz): 1.346, 0.406, 0.348